**Computed isomers (isolated molecules, 298.15 K)**

**C11H10 (±0.02 eV)**

isomer: ΔH relative to the lowest isomer listed (eV)
C1=CC(c2ccccc2)C=C1: 0.000
C#C[C@H]1C[C@@H]1c1ccccc1: 1.616
CC#C[C@H]1C=CC2=CC=C[C@@H]21: 2.243
C#CC[C@H]1C=CC2=CC=C[C@H]21: 2.347
C#CC[C@@H]1C=C[C@H](C#C)C=C1: 3.512

**C9H14N6O2S2 (±0.013 eV)**

NC(=O)n1nc(S)nc1CS[C@H]1NCO[C@H]2CN[C@H]21: 0.000
NC(=O)n1nc(S)nc1CS[C@H]1NCO[C@@H]2CN[C@@H]21: 0.070
NC(=O)n1nc(S)nc1CS[C@H]1NCO[C@@H]2CN[C@H]21: 0.499
NC(=O)n1nc(S)nc1CS[C@H]1NCO[C@H]2CN[C@@H]21: 0.552

**C5H6N2S (±0.016 eV)**

C=Cc1nc(N)cs1: 0.000
c1snc2c1NCC2: 0.156
c1nsc2c1CCN2: 0.291
c1scc2c1NCN2: 0.515
Cc1ccnnc1S: 0.530
Cc1ccc(S)nn1: 0.538
CSc1cccnn1: 0.748
CSc1ccnnc1: 0.842

**C10H19BO2 (±0.01 eV)**

OB(O)[C@H]1CC[C@H]2CCCC[C@@H]2C1: 0.000
OB(O)[C@H]1CC[C@@H]2CCCC[C@H]2C1: 0.080
OB(O)[C@H]1CC[C@@H]2CCCC[C@@H]2C1: 0.125
OB(O)[C@H]1CC[C@H]2CCCC[C@H]2C1: 0.228

**C9H9NS (±0.009 eV)**

C/C(=C/c1cccs1)CC#N: 0.000
C/C(=C\c1cccs1)CC#N: 0.020

**C6H10FNO2 (±0.02 eV)**

CC(=O)NC/C(O)=C/CF: 0.000
N#CC[C@H](O)[C@@H](O)CCF: 0.318
CO[C@](O)(CF)CCC#N: 0.545
NCCOC(=O)/C=C\CF: 0.577
CN(C)[C@H](O)/C=C/C(=O)F: 0.643
CC(=O)OCN(C)/C=C/F: 0.770
COC(=O)CN(C)/C=C\F: 1.088
COC(C#N)(CCF)OC: 1.355

**C10H11NO3 (±0.01 eV)**

COc1cccc(/C=C/C[N+](=O)[O-])c1: 0.000
COc1cccc(/C=C\C[N+](=O)[O-])c1: 0.023

**C13H13F3N2 (±0.03 eV)**

CC(C)c1cc(-c2ccc(C(F)(F)F)cc2)n[nH]1: 0.000
CN(C)c1ccc(-c2ccc(C(F)(F)F)cc2)[nH]1: 0.347
C=CCC[C@](N)(C#N)c1ccc(C(F)(F)F)cc1: 0.770
N#C[C@](N)(Cc1ccc(C(F)(F)F)cc1)C1CC1: 0.863